Proton affinities (computed, gas phase, 298.15 K, ±0.4 kcal/mol):

O=C1CC1O:

{"ion_formed": "O=C1CC1[OH2+]", "atom": "O", "proton_affinity_kcal_per_mol": 171.7}

O=C1CC1[N+](=O)[O-]:

{"ion_formed": "O=[N+]([O-])C1CC1=[OH+]", "atom": "O", "proton_affinity_kcal_per_mol": 169.0}

O=C1CC1[SiH3]:

{"ion_formed": "[OH+]=C1CC1[SiH3]", "atom": "O", "proton_affinity_kcal_per_mol": 189.7}